Calculated enthalpies of isomers (gas phase, 298.15 K)

C12H11NO3 (±0.03 eV):

{"isomer": "N#Cc1ccc(C(=O)CCC(=O)CO)cc1", "enthalpy_above_the_lowest_of_these_ev": 0.000}
{"isomer": "C=C/C=C(\\Oc1ccccc1)C(=O)C(N)=O", "enthalpy_above_the_lowest_of_these_ev": 0.664}

C10H15N2O2PS (±0.03 eV):

{"isomer": "CSc1cccc(N(O)[P@@](C)C/C=N\\O)c1", "enthalpy_above_the_lowest_of_these_ev": 2.204}
{"isomer": "Cc1ccc(S)c(P(C)C)c1NOC(N)=O", "enthalpy_above_the_lowest_of_these_ev": 0.000}

C21H23NO (±0.014 eV):

{"isomer": "CC(=O)[C@@H]1N[C@@H]2CCC[C@@H]2[C@@H]1/C=C/c1ccc2ccccc2c1", "enthalpy_above_the_lowest_of_these_ev": 0.033}
{"isomer": "CC(=O)[C@@H]1N[C@@H]2CCC[C@@H]2[C@H]1/C=C\\c1ccc2ccccc2c1", "enthalpy_above_the_lowest_of_these_ev": 0.000}
{"isomer": "CC(=O)[C@@H]1N[C@@H]2CCC[C@H]2[C@@H]1/C=C/c1ccc2ccccc2c1", "enthalpy_above_the_lowest_of_these_ev": 0.390}
{"isomer": "CC(=O)[C@@H]1N[C@@H]2CCC[C@@H]2[C@@H]1/C=C\\c1ccc2ccccc2c1", "enthalpy_above_the_lowest_of_these_ev": 0.107}

C4H4ClF3O (±0.008 eV):

{"isomer": "FC(F)(F)O[C@@H]1C[C@@H]1Cl", "enthalpy_above_the_lowest_of_these_ev": 0.093}
{"isomer": "FC(F)(F)O[C@@H]1C[C@H]1Cl", "enthalpy_above_the_lowest_of_these_ev": 0.000}

C12H14ClN (±0.01 eV):

{"isomer": "Nc1ccc(/C(=C\\CCl)C2CC2)cc1", "enthalpy_above_the_lowest_of_these_ev": 0.000}
{"isomer": "Nc1ccc(/C(=C/CCl)C2CC2)cc1", "enthalpy_above_the_lowest_of_these_ev": 0.022}

C6H6F3NO3 (±0.02 eV):

{"isomer": "O=C(O)C/C=C/C=N/OC(F)(F)F", "enthalpy_above_the_lowest_of_these_ev": 1.407}
{"isomer": "O=C(/C=C/CC(F)(F)F)C[N+](=O)[O-]", "enthalpy_above_the_lowest_of_these_ev": 3.194}
{"isomer": "N#CCCOC(=O)OCC(F)(F)F", "enthalpy_above_the_lowest_of_these_ev": 0.000}
{"isomer": "COC(=O)[C@@H]1C(=O)N[C@H]1C(F)(F)F", "enthalpy_above_the_lowest_of_these_ev": 0.017}
{"isomer": "N#CCCC(=O)[C@@H](O)OC(F)(F)F", "enthalpy_above_the_lowest_of_these_ev": 0.268}

C15H22N2O4 (±0.013 eV):

{"isomer": "CC[C@@H](C)c1cc(NC(C)=O)c(NO)c([C@H](O)C(C)=O)c1", "enthalpy_above_the_lowest_of_these_ev": 0.022}
{"isomer": "CC[C@@H](C)c1cc(NC(C)=O)c(NO)c([C@@H](O)C(C)=O)c1", "enthalpy_above_the_lowest_of_these_ev": 0.000}

C15H22F2N4O2S (±0.04 eV):

{"isomer": "CCOc1nc(OCN2[C@H](C)[C@@H](F)N[C@@H]2S)c2c(c1F)CCNC2", "enthalpy_above_the_lowest_of_these_ev": 0.000}
{"isomer": "ON[C@@H]1C[C@@H]([C@H](F)c2noc3c2SCCCNC3)N[C@H]2C[C@@]2(F)C1", "enthalpy_above_the_lowest_of_these_ev": 3.852}